Calculated bond dissociation enthalpies (isolated molecules, 298.15 K, ±0.6 kcal/mol)

CC(C)(C)c1cccc(NC(=O)CN)c1

bond: radicals formed | bond dissociation enthalpy (kcal/mol)
- C-H: CC(C)(C)c1cc[c]c(NC(=O)CN)c1 + [H] (hydrogen atom) | 113.5
- C-N: CC(C)(C)c1c[c]ccc1 + [NH]C(=O)CN | 112.5
- C-H: CC(C)(C)c1c[c]cc(NC(=O)CN)c1 + [H] (hydrogen atom) | 112.4
- C-H: CC(C)(C)c1[c]ccc(NC(=O)CN)c1 + [H] (hydrogen atom) | 112.0
- C-H: CC(C)(C)c1[c]c(NC(=O)CN)ccc1 + [H] (hydrogen atom) | 111.9
- C-H: [CH2]C(C)(C)c1cccc(NC(=O)CN)c1 + [H] (hydrogen atom) | 102.4
- N-H: CC(C)(C)c1cccc(NC(=O)C[NH])c1 + [H] (hydrogen atom) | 99.9
- C-C: C[C](C)C (tert-butyl radical) + NCC(=O)Nc1c[c]ccc1 | 98.6
- N-H: CC(C)(C)c1cccc([N]C(=O)CN)c1 + [H] (hydrogen atom) | 98.5
- C-N: CC(C)(C)c1cccc([NH])c1 + NC[C]=O | 85.2
- C-N: [CH2]C(=O)Nc1cccc(C(C)(C)C)c1 + [NH2] (amino radical) | 84.5
- C-H: CC(C)(C)c1cccc(NC(=O)[CH]N)c1 + [H] (hydrogen atom) | 83.7
- C-C: CC(C)(C)c1cccc(N[C]=O)c1 + [CH2]N | 82.7
- C-C: [CH3] (methyl radical) + C[C](C)c1cccc(NC(=O)CN)c1 | 76.1

CC(C)(C)c1cccc(NC(=O)CS(C)(=O)=O)c1

- C-H: CC(C)(C)c1cc[c]c(NC(=O)CS(C)(=O)=O)c1 + [H] (hydrogen atom) | 114.0
- C-N: CC(C)(C)c1c[c]ccc1 + CS(=O)(=O)CC([NH])=O | 113.6
- C-H: CC(C)(C)c1c[c]cc(NC(=O)CS(C)(=O)=O)c1 + [H] (hydrogen atom) | 112.7
- C-H: CC(C)(C)c1[c]ccc(NC(=O)CS(C)(=O)=O)c1 + [H] (hydrogen atom) | 112.1
- C-H: CC(C)(C)c1[c]c(NC(=O)CS(C)(=O)=O)ccc1 + [H] (hydrogen atom) | 111.8
- C-H: [CH2]S(=O)(=O)CC(=O)Nc1cccc(C(C)(C)C)c1 + [H] (hydrogen atom) | 105.0
- C-H: [CH2]C(C)(C)c1cccc(NC(=O)CS(C)(=O)=O)c1 + [H] (hydrogen atom) | 102.3
- C-H: CC(C)(C)c1cccc(NC(=O)[CH]S(C)(=O)=O)c1 + [H] (hydrogen atom) | 99.3
- C-C: C[C](C)C (tert-butyl radical) + CS(=O)(=O)CC(=O)Nc1c[c]ccc1 | 98.9
- N-H: CC(C)(C)c1cccc([N]C(=O)CS(C)(=O)=O)c1 + [H] (hydrogen atom) | 96.5
- C-C: CC(C)(C)c1cccc(N[C]=O)c1 + [CH2]S(C)(=O)=O | 91.2
- C-N: CC(C)(C)c1cccc([NH])c1 + CS(=O)(=O)C[C]=O | 88.9
- C-C: [CH3] (methyl radical) + C[C](C)c1cccc(NC(=O)CS(C)(=O)=O)c1 | 76.1
- C-S: CC(C)(C)c1cccc(NC(=O)C[S](=O)=O)c1 + [CH3] (methyl radical) | 74.6
- C-S: [CH2]C(=O)Nc1cccc(C(C)(C)C)c1 + C[S](=O)=O | 69.0

CC(C)CC(=O)Nc1cccc(Br)c1

- C-H: CC(C)CC(=O)Nc1cc[c]c(Br)c1 + [H] (hydrogen atom) | 114.8
- C-H: CC(C)CC(=O)Nc1[c]c(Br)ccc1 + [H] (hydrogen atom) | 114.3
- C-H: CC(C)CC(=O)Nc1[c]ccc(Br)c1 + [H] (hydrogen atom) | 113.7
- C-H: CC(C)CC(=O)Nc1c[c]cc(Br)c1 + [H] (hydrogen atom) | 112.7
- C-N: CC(C)CC([NH])=O + Brc1c[c]ccc1 | 110.3
- C-H: [CH2]C(C)CC(=O)Nc1cccc(Br)c1 + [H] (hydrogen atom) | 101.8
- N-H: CC(C)CC(=O)[N]c1cccc(Br)c1 + [H] (hydrogen atom) | 97.3
- C-H: C[C](C)CC(=O)Nc1cccc(Br)c1 + [H] (hydrogen atom) | 97.1
- C-H: CC(C)[CH]C(=O)Nc1cccc(Br)c1 + [H] (hydrogen atom) | 94.1
- C-C: [CH3] (methyl radical) + C[CH]CC(=O)Nc1cccc(Br)c1 | 89.0
- C-C: [CH2]C(C)C + O=[C]Nc1cccc(Br)c1 | 88.5
- C-C: C[CH]C (isopropyl radical) + [CH2]C(=O)Nc1cccc(Br)c1 | 84.7
- C-N: CC(C)C[C]=O + [NH]c1cccc(Br)c1 | 84.0
- C-Br: CC(C)CC(=O)Nc1c[c]ccc1 + [Br] (bromine atom) | 82.0

CC(C)CC(=O)Nc1cccc(C#N)c1

- C-C: CC(C)CC(=O)Nc1c[c]ccc1 + [C]#N | 133.5
- C-H: CC(C)CC(=O)Nc1cc[c]c(C#N)c1 + [H] (hydrogen atom) | 115.3
- C-H: CC(C)CC(=O)Nc1[c]c(C#N)ccc1 + [H] (hydrogen atom) | 114.8
- C-H: CC(C)CC(=O)Nc1[c]ccc(C#N)c1 + [H] (hydrogen atom) | 113.6
- C-H: CC(C)CC(=O)Nc1c[c]cc(C#N)c1 + [H] (hydrogen atom) | 113.3
- C-N: CC(C)CC([NH])=O + N#Cc1c[c]ccc1 | 110.9
- C-H: [CH2]C(C)CC(=O)Nc1cccc(C#N)c1 + [H] (hydrogen atom) | 102.0
- N-H: CC(C)CC(=O)[N]c1cccc(C#N)c1 + [H] (hydrogen atom) | 98.4
- C-H: C[C](C)CC(=O)Nc1cccc(C#N)c1 + [H] (hydrogen atom) | 97.0
- C-H: CC(C)[CH]C(=O)Nc1cccc(C#N)c1 + [H] (hydrogen atom) | 94.2
- C-C: [CH2]C(C)C + N#Cc1cccc(N[C]=O)c1 | 88.9
- C-C: [CH3] (methyl radical) + C[CH]CC(=O)Nc1cccc(C#N)c1 | 88.6
- C-N: CC(C)C[C]=O + N#Cc1cccc([NH])c1 | 84.9
- C-C: C[CH]C (isopropyl radical) + [CH2]C(=O)Nc1cccc(C#N)c1 | 84.8

CC(C)CC(=O)Nc1cccc(C(F)(F)F)c1

- C-F: CC(C)CC(=O)Nc1cccc([C](F)F)c1 + [F] (fluorine atom) | 119.7
- C-H: CC(C)CC(=O)Nc1cc[c]c(C(F)(F)F)c1 + [H] (hydrogen atom) | 114.9
- C-H: CC(C)CC(=O)Nc1[c]c(C(F)(F)F)ccc1 + [H] (hydrogen atom) | 114.5
- C-H: CC(C)CC(=O)Nc1[c]ccc(C(F)(F)F)c1 + [H] (hydrogen atom) | 113.6
- C-H: CC(C)CC(=O)Nc1c[c]cc(C(F)(F)F)c1 + [H] (hydrogen atom) | 113.2
- C-N: CC(C)CC([NH])=O + FC(F)(F)c1c[c]ccc1 | 110.9
- C-C: CC(C)CC(=O)Nc1c[c]ccc1 + F[C](F)F | 110.5
- C-H: [CH2]C(C)CC(=O)Nc1cccc(C(F)(F)F)c1 + [H] (hydrogen atom) | 101.8
- N-H: CC(C)CC(=O)[N]c1cccc(C(F)(F)F)c1 + [H] (hydrogen atom) | 97.8
- C-H: C[C](C)CC(=O)Nc1cccc(C(F)(F)F)c1 + [H] (hydrogen atom) | 97.0
- C-H: CC(C)[CH]C(=O)Nc1cccc(C(F)(F)F)c1 + [H] (hydrogen atom) | 94.0
- C-C: [CH3] (methyl radical) + C[CH]CC(=O)Nc1cccc(C(F)(F)F)c1 | 89.4
- C-C: [CH2]C(C)C + O=[C]Nc1cccc(C(F)(F)F)c1 | 88.7
- C-C: C[CH]C (isopropyl radical) + [CH2]C(=O)Nc1cccc(C(F)(F)F)c1 | 84.8
- C-N: CC(C)C[C]=O + [NH]c1cccc(C(F)(F)F)c1 | 84.6

CC(C)CC(=O)Nc1cccc(C(N)=O)c1

- C-H: CC(C)CC(=O)Nc1[c]ccc(C(N)=O)c1 + [H] (hydrogen atom) | 113.1
- C-H: CC(C)CC(=O)Nc1c[c]cc(C(N)=O)c1 + [H] (hydrogen atom) | 113.0
- C-H: CC(C)CC(=O)Nc1cc[c]c(C(N)=O)c1 + [H] (hydrogen atom) | 111.7
- C-N: CC(C)CC([NH])=O + NC(=O)c1c[c]ccc1 | 111.3
- N-H: CC(C)CC(=O)Nc1cccc(C([NH])=O)c1 + [H] (hydrogen atom) | 110.9
- C-H: CC(C)CC(=O)Nc1[c]c(C(N)=O)ccc1 + [H] (hydrogen atom) | 110.1
- C-H: [CH2]C(C)CC(=O)Nc1cccc(C(N)=O)c1 + [H] (hydrogen atom) | 101.8
- C-C: CC(C)CC(=O)Nc1c[c]ccc1 + N[C]=O | 101.3
- C-N: CC(C)CC(=O)Nc1cccc([C]=O)c1 + [NH2] (amino radical) | 98.7
- N-H: CC(C)CC(=O)[N]c1cccc(C(N)=O)c1 + [H] (hydrogen atom) | 97.2
- C-H: C[C](C)CC(=O)Nc1cccc(C(N)=O)c1 + [H] (hydrogen atom) | 97.0
- C-H: CC(C)[CH]C(=O)Nc1cccc(C(N)=O)c1 + [H] (hydrogen atom) | 94.0
- C-C: [CH3] (methyl radical) + C[CH]CC(=O)Nc1cccc(C(N)=O)c1 | 88.6
- C-C: [CH2]C(C)C + NC(=O)c1cccc(N[C]=O)c1 | 88.6
- C-C: C[CH]C (isopropyl radical) + [CH2]C(=O)Nc1cccc(C(N)=O)c1 | 84.6
- C-N: CC(C)C[C]=O + [NH]c1cccc(C(N)=O)c1 | 84.5

CC(C)CC(=O)Nc1cccc(C2CC2)c1

- C-H: CC(C)CC(=O)Nc1[c]ccc(C2CC2)c1 + [H] (hydrogen atom) | 113.4
- C-H: CC(C)CC(=O)Nc1cc[c]c(C2CC2)c1 + [H] (hydrogen atom) | 112.8
- C-H: CC(C)CC(=O)Nc1[c]c(C2CC2)ccc1 + [H] (hydrogen atom) | 112.7
- C-C: CC(C)CC(=O)Nc1c[c]ccc1 + [CH]1CC1 | 112.7
- C-H: CC(C)CC(=O)Nc1c[c]cc(C2CC2)c1 + [H] (hydrogen atom) | 112.6
- C-N: CC(C)CC([NH])=O + [c]1cccc(C2CC2)c1 | 110.3
- C-H: CC(C)CC(=O)Nc1cccc(C2[CH]C2)c1 + [H] (hydrogen atom) | 108.3
- C-H: [CH2]C(C)CC(=O)Nc1cccc(C2CC2)c1 + [H] (hydrogen atom) | 101.9
- C-H: CC(C)CC(=O)Nc1cccc([C]2CC2)c1 + [H] (hydrogen atom) | 97.9
- C-H: C[C](C)CC(=O)Nc1cccc(C2CC2)c1 + [H] (hydrogen atom) | 97.0
- N-H: CC(C)CC(=O)[N]c1cccc(C2CC2)c1 + [H] (hydrogen atom) | 96.3
- C-H: CC(C)[CH]C(=O)Nc1cccc(C2CC2)c1 + [H] (hydrogen atom) | 94.3
- C-C: [CH3] (methyl radical) + C[CH]CC(=O)Nc1cccc(C2CC2)c1 | 89.2
- C-C: [CH2]C(C)C + O=[C]Nc1cccc(C2CC2)c1 | 87.6
- C-C: C[CH]C (isopropyl radical) + [CH2]C(=O)Nc1cccc(C2CC2)c1 | 84.6
- C-N: CC(C)C[C]=O + [NH]c1cccc(C2CC2)c1 | 83.5

CC(C)CC(=O)Nc1cccc(C=O)c1

- C-H: CC(C)CC(=O)Nc1cc[c]c(C=O)c1 + [H] (hydrogen atom) | 114.1
- C-H: CC(C)CC(=O)Nc1[c]c(C=O)ccc1 + [H] (hydrogen atom) | 114.1
- C-H: CC(C)CC(=O)Nc1[c]ccc(C=O)c1 + [H] (hydrogen atom) | 113.4
- C-H: CC(C)CC(=O)Nc1c[c]cc(C=O)c1 + [H] (hydrogen atom) | 113.0
- C-N: CC(C)CC([NH])=O + O=Cc1c[c]ccc1 | 111.0
- C-H: [CH2]C(C)CC(=O)Nc1cccc(C=O)c1 + [H] (hydrogen atom) | 101.8
- N-H: CC(C)CC(=O)[N]c1cccc(C=O)c1 + [H] (hydrogen atom) | 100.7
- C-C: CC(C)CC(=O)Nc1c[c]ccc1 + [CH]=O (formyl radical) | 99.5
- C-H: C[C](C)CC(=O)Nc1cccc(C=O)c1 + [H] (hydrogen atom) | 96.5
- C-H: CC(C)[CH]C(=O)Nc1cccc(C=O)c1 + [H] (hydrogen atom) | 94.0
- C-H: CC(C)CC(=O)Nc1cccc([C]=O)c1 + [H] (hydrogen atom) | 91.3
- C-C: [CH3] (methyl radical) + C[CH]CC(=O)Nc1cccc(C=O)c1 | 89.3
- C-C: [CH2]C(C)C + O=[C]Nc1cccc(C=O)c1 | 88.6
- C-C: C[CH]C (isopropyl radical) + [CH2]C(=O)Nc1cccc(C=O)c1 | 85.1
- C-N: CC(C)C[C]=O + [NH]c1cccc(C=O)c1 | 84.6